Bond dissociation enthalpies, calculated (isolated molecules, 298.15 K, some bonds left out, from a machine-learned potential, ±0.5 kcal/mol):

CC(=O)OCOC(=O)C(C)N:

bond  radicals formed                               bond dissociation enthalpy (kcal/mol)
C-C   CC(=O)OCOC(=O)[CH]N + methyl radical, [CH3]   70.7
C-H   C[C](N)C(=O)OCOC(C)=O + hydrogen atom, [H]    79.3
C-N   C[CH]C(=O)OCOC(C)=O + amino radical, [NH2]    80.7
C-C   CC(=O)OCO[C]=O + C[CH]N                       86.9
C-O   CC([O])=O + [CH2]OC(=O)C(C)N                  89.9
C-C   methyl radical, [CH3] + CC(N)C(=O)OCO[C]=O    94.9
C-O   CC(=O)OC[O] + CC(N)[C]=O                      95.9
C-O   acetyl radical, C[C]=O + CC(N)C(=O)OC[O]      96.6
C-H   [CH2]C(=O)OCOC(=O)C(C)N + hydrogen atom, [H]  98.5
N-H   CC(=O)OCOC(=O)C(C)[NH] + hydrogen atom, [H]   101.5
C-H   CC(=O)O[CH]OC(=O)C(C)N + hydrogen atom, [H]   102.3
C-H   [CH2]C(N)C(=O)OCOC(C)=O + hydrogen atom, [H]  102.5

CC(=O)OCOC(=O)C(N)Br:

bond  radicals formed                                bond dissociation enthalpy (kcal/mol)
C-Br  CC(=O)OCOC(=O)[CH]N + bromine atom, [Br]       52.4
C-N   CC(=O)OCOC(=O)[CH]Br + amino radical, [NH2]    85.0
C-H   CC(=O)OCOC(=O)[C](N)Br + hydrogen atom, [H]    86.6
C-C   CC(=O)OCO[C]=O + N[CH]Br                       88.5
C-O   CC([O])=O + [CH2]OC(=O)C(N)Br                  89.7
C-O   [CH2]OC(C)=O + NC(Br)C([O])=O                  93.0
C-C   methyl radical, [CH3] + NC(Br)C(=O)OCO[C]=O    95.9
C-O   acetyl radical, C[C]=O + NC(Br)C(=O)OC[O]      96.5
C-O   CC(=O)OC[O] + NC(Br)[C]=O                      97.7
C-H   [CH2]C(=O)OCOC(=O)C(N)Br + hydrogen atom, [H]  98.6
C-H   CC(=O)O[CH]OC(=O)C(N)Br + hydrogen atom, [H]   101.1
N-H   CC(=O)OCOC(=O)C([NH])Br + hydrogen atom, [H]   104.8

CC(=O)OCOC(=O)C(N)C#N:

bond  radicals formed                                 bond dissociation enthalpy (kcal/mol)
C-C   CC(=O)OCO[C]=O + N#C[CH]N                       73.2
C-H   CC(=O)OCOC(=O)[C](N)C#N + hydrogen atom, [H]    74.4
C-N   CC(=O)OCOC(=O)[CH]C#N + amino radical, [NH2]    75.8
C-O   CC([O])=O + [CH2]OC(=O)C(N)C#N                  90.5
C-C   CC(=O)OCOC(=O)[CH]N + [C]#N                     94.7
C-C   methyl radical, [CH3] + N#CC(N)C(=O)OCO[C]=O    96.8
C-O   acetyl radical, C[C]=O + N#CC(N)C(=O)OC[O]      97.1
C-O   CC(=O)OC[O] + N#CC(N)[C]=O                      97.5
C-H   [CH2]C(=O)OCOC(=O)C(N)C#N + hydrogen atom, [H]  100.9
C-H   CC(=O)O[CH]OC(=O)C(N)C#N + hydrogen atom, [H]   102.9
N-H   CC(=O)OCOC(=O)C([NH])C#N + hydrogen atom, [H]   104.4

CC(=O)OCOC(=O)C(N)C(=O)O:

bond  radicals formed                                    bond dissociation enthalpy (kcal/mol)
C-C   CC(=O)OCOC(=O)[CH]N + O=[C]O                       71.3
C-C   CC(=O)OCO[C]=O + N[CH]C(=O)O                       72.5
C-H   CC(=O)OCOC(=O)[C](N)C(=O)O + hydrogen atom, [H]    77.6
C-N   CC(=O)OCOC(=O)[CH]C(=O)O + amino radical, [NH2]    80.8
C-O   CC([O])=O + [CH2]OC(=O)C(N)C(=O)O                  91.4
C-O   [CH2]OC(C)=O + NC(C([O])=O)C(=O)O                  92.8
C-C   methyl radical, [CH3] + NC(C(=O)O)C(=O)OCO[C]=O    97.2
C-O   acetyl radical, C[C]=O + NC(C(=O)O)C(=O)OC[O]      97.5
C-O   CC(=O)OC[O] + NC([C]=O)C(=O)O                      97.9
C-H   [CH2]C(=O)OCOC(=O)C(N)C(=O)O + hydrogen atom, [H]  100.7
C-H   CC(=O)O[CH]OC(=O)C(N)C(=O)O + hydrogen atom, [H]   103.3
N-H   CC(=O)OCOC(=O)C([NH])C(=O)O + hydrogen atom, [H]   105.4
C-O   CC(=O)OCOC(=O)C(N)[C]=O + hydroxyl radical, [OH]   110.5